Geometry (computed, isolated molecules, Å, at the energy minimum)

30
C12H15NO2
H 0.6156 0.2961 2.1525
H 1.5431 -1.7467 -2.1252
C 2.0134 1.5393 -2.8517
C 1.0216 2.0750 -2.0244
H 0.7639 -1.4490 1.8960
N 2.8405 2.3691 -3.5865
H 2.4811 3.2875 -3.7796
C 0.1791 -0.6751 2.3911
C -1.2952 -0.7376 1.9879
C -0.3780 -1.0621 -0.4462
C 2.1981 0.1495 -2.8812
H -0.5428 1.6769 -0.6319
C 0.2312 1.2438 -1.2489
C -1.8582 -2.1358 2.2767
H -1.7107 1.3134 2.5630
C -2.0983 0.3114 2.7485
O -0.2454 -2.2734 -0.4738
H -1.3150 -2.9007 1.7270
H 0.8734 3.1465 -1.9946
C -1.4350 -0.4745 0.4944
C 1.4070 -0.6745 -2.1072
H -2.0338 0.1104 3.8179
H -1.7734 -2.3383 3.3453
H 3.2906 1.9483 -4.3802
H 0.2642 -0.8253 3.4673
O -2.3646 0.1321 0.0068
H 2.9703 -0.2714 -3.5119
H -2.9109 -2.1877 1.9994
C 0.4114 -0.1416 -1.2804
H -3.1437 0.2944 2.4498

Structure: CC(C)(C)C(=O)C(=O)c1ccc(N)cc1

24
C10H12N2
H 0.8864 -1.0007 -2.4272
H 2.1995 0.2251 -4.0016
N 2.6412 -0.2697 -3.2385
C -2.3402 -1.8959 2.7972
N -2.8290 -0.8587 3.4788
H -0.0835 1.7101 0.0313
C 1.1994 0.8858 -1.4978
C 1.7344 -0.3892 -2.1118
C -1.5539 0.5802 2.0297
C -1.4614 -1.7744 1.7283
H -2.6681 -2.8751 3.1218
C -1.0464 -0.5083 1.3142
H -2.8246 1.1903 3.6423
H 1.1252 2.9930 -1.4919
H 0.2327 -1.3246 -0.2204
C 1.5297 2.1031 -1.9538
H -1.1043 -2.6598 1.2198
C -2.4258 0.3541 3.0826
H 2.2414 -0.9620 -1.3324
H 2.2017 2.2377 -2.7883
H -1.2766 1.5946 1.7827
H 3.4640 0.2584 -2.9809
C 0.2831 0.7712 -0.3677
C -0.1247 -0.3851 0.1837

Structure: C=C(/C=C/c1ccncc1)CN